Calculated vibrations (gas phase, harmonic)

**CC[C@@H]1C[C@@H]2CNC[C@H]2[C@H](N)C1, C10H20N2**

Harmonic vibrations (cm^-1): 73, 86, 106, 147, 177, 190, 223, 239, 262, 296, 324, 382, 421, 439, 466, 512, 534, 604, 607, 764, 779, 842, 866, 876, 892, 926, 940, 973, 984, 997, 1034, 1039, 1065, 1082, 1093, 1097, 1112, 1147, 1151, 1164, 1177, 1195, 1210, 1229, 1262, 1265, 1284, 1295, 1301, 1314, 1318, 1345, 1353, 1368, 1381, 1390, 1392, 1402, 1416, 1418, 1437, 1448, 1486, 1493, 1499, 1508, 1516, 1523, 1531, 1656, 2940, 2985, 2987, 2993, 2998, 3005, 3010, 3015, 3019, 3036, 3053, 3060, 3072, 3076, 3079, 3109, 3118, 3491, 3576, 3578
Zero-point energy: 780.7 kJ/mol
Entropy at 298.15 K (vibrations below 60 cm^-1 counted as 60): 449.4 J/(mol K)
Rotational constants (GHz): 1.398, 0.649, 0.464

**NN[C@@H]1CS[C@@H]([C@@H](O)[C@@]23C[C@H]2CCSCN3)[C@@H](NN)C1, C12H25N5OS2**

Harmonic vibrations (cm^-1): 37, 41, 58, 77, 104, 111, 132, 148, 172, 174, 207, 215, 228, 259, 269, 291, 296, 302, 316, 326, 346, 355, 369, 370, 400, 410, 440, 478, 522, 545, 559, 573, 637, 655, 684, 689, 736, 745, 767, 780, 795, 805, 829, 837, 860, 882, 892, 898, 912, 947, 952, 966, 972, 990, 1008, 1016, 1026, 1028, 1053, 1068, 1076, 1087, 1094, 1122, 1133, 1140, 1148, 1168, 1178, 1207, 1215, 1230, 1237, 1254, 1267, 1281, 1295, 1301, 1303, 1312, 1315, 1325, 1333, 1339, 1342, 1350, 1359, 1367, 1374, 1396, 1424, 1457, 1459, 1464, 1467, 1482, 1493, 1500, 1503, 1519, 1526, 1530, 1672, 1674, 2973, 3042, 3046, 3054, 3056, 3062, 3072, 3073, 3080, 3092, 3114, 3126, 3126, 3142, 3157, 3159, 3216, 3426, 3454, 3468, 3475, 3509, 3512, 3575, 3586
Zero-point energy: 1034.0 kJ/mol
Entropy at 298.15 K (vibrations below 60 cm^-1 counted as 60): 603.9 J/(mol K)
Rotational constants (GHz): 0.567, 0.177, 0.155

**CC[C@@](Cc1nnn[nH]1)(C[C@@H]1CN[C@@H]2C[C@H](C)N[C@H]12)C(N)=O, C14H25N7O**

Harmonic vibrations (cm^-1): 24, 39, 58, 75, 84, 92, 111, 132, 134, 161, 175, 202, 222, 231, 237, 246, 272, 296, 324, 334, 347, 367, 388, 420, 429, 469, 523, 551, 552, 569, 597, 617, 626, 674, 701, 724, 736, 761, 776, 789, 799, 806, 822, 838, 858, 876, 912, 917, 933, 943, 971, 992, 996, 1008, 1013, 1021, 1036, 1040, 1073, 1081, 1089, 1091, 1105, 1115, 1129, 1134, 1142, 1148, 1167, 1176, 1181, 1203, 1210, 1231, 1244, 1257, 1268, 1280, 1296, 1304, 1311, 1313, 1324, 1338, 1353, 1367, 1371, 1376, 1380, 1385, 1398, 1412, 1423, 1423, 1430, 1442, 1466, 1470, 1486, 1490, 1497, 1503, 1506, 1513, 1516, 1520, 1527, 1583, 1658, 1716, 2923, 3017, 3029, 3034, 3035, 3039, 3043, 3052, 3060, 3067, 3075, 3081, 3090, 3102, 3104, 3108, 3110, 3121, 3125, 3130, 3378, 3445, 3513, 3551, 3646
Zero-point energy: 1077.5 kJ/mol
Entropy at 298.15 K (vibrations below 60 cm^-1 counted as 60): 612.4 J/(mol K)
Rotational constants (GHz): 0.664, 0.144, 0.131

**CC[C@@](Cc1nnn[nH]1)(C[C@@H]1CN[C@H]2C[C@H](C)N[C@@H]12)C(N)=O, C14H25N7O**

Harmonic vibrations (cm^-1): 23, 47, 60, 64, 87, 88, 97, 111, 132, 142, 170, 184, 215, 232, 245, 245, 285, 289, 309, 310, 347, 350, 370, 388, 425, 443, 452, 505, 533, 577, 590, 600, 620, 647, 696, 731, 734, 759, 762, 800, 807, 829, 836, 848, 859, 882, 908, 912, 926, 957, 968, 990, 1002, 1007, 1017, 1034, 1049, 1058, 1069, 1081, 1098, 1104, 1108, 1113, 1115, 1122, 1130, 1152, 1159, 1172, 1182, 1203, 1212, 1244, 1245, 1259, 1282, 1284, 1296, 1313, 1316, 1321, 1334, 1338, 1348, 1356, 1365, 1370, 1381, 1389, 1403, 1416, 1422, 1424, 1440, 1458, 1466, 1474, 1484, 1492, 1493, 1501, 1504, 1504, 1506, 1509, 1526, 1619, 1630, 1752, 3010, 3018, 3034, 3037, 3038, 3041, 3044, 3045, 3054, 3060, 3064, 3080, 3087, 3093, 3099, 3107, 3111, 3114, 3123, 3124, 3128, 3484, 3496, 3596, 3736
Zero-point energy: 1075.8 kJ/mol
Entropy at 298.15 K (vibrations below 60 cm^-1 counted as 60): 621.4 J/(mol K)
Rotational constants (GHz): 0.366, 0.247, 0.164

**NC[C@@H](Cl)CC(N)=O, C4H9ClN2O**

Harmonic vibrations (cm^-1): 39, 118, 151, 190, 231, 283, 326, 401, 411, 437, 459, 544, 595, 697, 762, 857, 889, 897, 962, 1022, 1074, 1114, 1157, 1170, 1221, 1255, 1319, 1342, 1364, 1416, 1433, 1486, 1510, 1636, 1666, 1757, 3017, 3076, 3101, 3122, 3134, 3500, 3588, 3602, 3721
Zero-point energy: 371.2 kJ/mol
Entropy at 298.15 K (vibrations below 60 cm^-1 counted as 60): 389.2 J/(mol K)
Rotational constants (GHz): 1.872, 1.576, 0.988

**CC(=O)CCC=S, C5H8OS**

Harmonic vibrations (cm^-1): 36, 61, 104, 109, 220, 307, 358, 444, 466, 599, 761, 791, 823, 926, 962, 985, 1049, 1087, 1157, 1192, 1208, 1248, 1340, 1376, 1401, 1414, 1458, 1473, 1474, 1487, 1775, 3034, 3046, 3048, 3076, 3113, 3116, 3127, 3166
Zero-point energy: 315.9 kJ/mol
Entropy at 298.15 K (vibrations below 60 cm^-1 counted as 60): 386.1 J/(mol K)
Rotational constants (GHz): 5.325, 0.933, 0.916